Distorted molecules: calculated positions (Å) and forces (eV/Å, ±0.009); atoms in the order of the SMILES, hydrogens last

## CC(=O)Nc1cccc(OC(F)(F)F)c1

Energy above the relaxed shape: 6.81 eV

23
positions, forces
C 0.76 0.39 -4.12 3.54 -1.07 -2.75
C 0.14 0.28 -2.88 -7.96 4.91 2.46
O -1.04 0.77 -2.63 2.51 -1.71 -1.67
N 0.86 0.05 -1.87 6.07 -3.17 5.40
C 0.87 -0.10 -0.47 -7.78 1.71 1.94
C 1.84 -0.62 0.37 -1.61 0.73 -1.34
C 1.64 -0.79 1.71 -4.94 0.89 3.52
C 0.26 -0.36 2.24 1.68 -1.07 1.20
C -0.88 0.09 1.47 1.91 0.27 -0.62
O -2.20 0.52 1.91 6.96 -0.57 -7.41
C -2.37 0.28 3.09 0.63 2.09 6.41
F -1.65 1.22 4.05 -0.50 -2.47 -1.93
F -2.20 -0.94 3.50 0.40 -0.77 0.81
F -3.54 0.69 3.20 -6.34 0.74 3.29
C -0.70 0.27 0.14 8.14 -2.58 1.27
H 1.32 -0.75 -4.31 -0.72 3.76 0.06
H -0.08 0.40 -4.70 -1.66 -0.07 -2.40
H 1.24 1.51 -4.29 -0.43 -3.37 0.53
H 1.69 -0.43 -2.08 1.64 -0.31 -1.30
H 2.70 -1.03 0.03 2.45 -0.70 -1.52
H 2.34 -1.31 2.44 -1.07 1.11 -1.38
H 0.12 -0.47 3.35 0.29 0.09 -1.20
H -1.38 0.57 -0.48 -3.21 1.58 -3.37

## CC#CCOCOCC=O

Energy above the relaxed shape: 0.56 eV

20
positions, forces
C 1.24 -3.45 -2.13 5.56 5.79 -4.95
C 1.27 -2.02 -1.64 -0.48 -1.42 0.07
C 1.23 -0.90 -1.19 0.04 0.02 -0.01
C 1.19 0.45 -0.63 0.05 0.01 -0.05
O -0.04 1.12 -0.89 -0.01 -0.01 0.01
C -1.13 0.52 -0.26 -0.01 0.00 0.00
O -1.08 0.63 1.14 0.01 -0.01 -0.01
C -1.18 1.96 1.59 0.00 -0.01 0.03
C -1.09 1.95 3.09 0.00 -0.07 -0.03
O -1.18 2.94 3.76 -0.01 0.05 0.03
H 2.34 -3.75 -2.17 -1.40 -0.10 0.33
H 0.68 -4.05 -1.64 -3.64 -3.83 3.25
H 0.99 -3.37 -3.24 -0.12 -0.47 1.36
H 1.37 0.41 0.44 0.00 0.00 0.00
H 1.96 1.07 -1.09 0.00 0.01 0.00
H -1.17 -0.55 -0.47 0.00 0.01 0.00
H -2.01 1.03 -0.65 0.01 -0.01 0.00
H -2.14 2.40 1.30 0.00 0.01 -0.01
H -0.38 2.59 1.19 0.00 0.00 0.00
H -0.94 0.95 3.54 0.00 0.01 -0.01

## C/C=C\c1cccc([S@](C)=O)c1

Energy above the relaxed shape: 7.85 eV

24
positions, forces
C 1.77 -2.75 0.07 4.40 0.61 -0.72
C 0.64 -2.93 0.77 -9.86 -0.38 8.65
C -0.36 -2.03 1.50 14.20 3.65 -15.13
C -0.19 -0.58 1.13 -2.31 3.60 3.34
C -0.57 0.39 2.18 -0.04 -3.64 -0.70
C -0.65 1.78 1.90 0.71 -2.19 0.62
C -0.23 2.28 0.75 0.88 1.47 -8.39
C 0.12 1.35 -0.53 -1.51 4.91 7.20
S 0.47 1.82 -2.12 -1.30 7.84 3.91
C -1.22 2.27 -2.46 0.11 -1.01 -5.16
O 0.81 0.68 -2.77 1.88 -7.08 -4.96
C 0.06 0.16 -0.07 2.23 -10.63 -4.43
H 2.57 -3.51 0.42 -0.84 1.65 -0.59
H 1.99 -1.68 0.12 1.04 -0.19 -0.17
H 1.52 -2.97 -0.90 0.19 -0.48 -2.48
H 0.37 -3.92 1.22 0.71 0.27 -0.96
H -0.91 -2.26 2.14 -8.52 -3.99 9.60
H -0.89 -0.19 3.12 0.47 1.92 -1.14
H -0.89 2.42 2.66 -0.86 1.55 1.81
H -0.33 3.27 0.15 -0.05 -0.63 2.76
H -1.73 3.06 -2.03 -0.46 1.35 1.92
H -1.86 1.33 -2.53 0.82 1.10 0.02
H -1.04 2.77 -3.55 -0.73 -1.63 1.95
H 0.40 -0.67 -1.13 -1.15 1.93 3.03

## COc1cc([N+](=O)[O-])n[nH]1

Energy above the relaxed shape: 2.28 eV

15
positions, forces
C -1.24 -2.43 0.22 0.73 10.50 -5.01
O -0.08 -1.88 0.83 0.89 0.47 0.55
C 0.31 -0.58 0.49 -6.41 -4.69 -1.45
C -0.32 0.38 -0.27 0.57 1.37 -1.23
C 0.64 1.43 -0.22 0.02 -1.03 2.13
N 0.39 2.72 -0.76 1.42 3.56 -2.93
O -0.60 2.80 -1.60 2.70 0.00 2.77
O 1.30 3.68 -0.59 -3.64 -3.51 -0.34
N 1.69 1.18 0.62 -2.09 -0.90 -0.80
N 1.32 -0.12 1.04 8.52 2.49 3.51
H -1.03 -2.23 -0.97 -0.92 -1.21 2.58
H -1.50 -3.31 0.47 -0.76 -6.74 2.01
H -2.13 -1.75 0.47 1.20 -0.99 -0.41
H -1.23 0.41 -0.86 0.21 -0.37 0.29
H 2.10 -0.61 1.63 -2.43 1.05 -1.66